# Proton affinities of CS(=O)(=O)CNC(=O)CCl (computed, isolated molecules, 298.15 K, from a machine-learned potential, ±2 kJ/mol)

ion formed                atom  proton affinity (kJ/mol)
CS(=O)(=O)CNC(=[OH+])CCl  O     859